Bond dissociation enthalpies (computed, gas phase, 298.15 K, ±0.02 eV)

**NC(=O)C1CC(c2ccccc2)OC1=O**

bond	radicals formed	bond dissociation enthalpy (eV)
N-H	[NH]C(=O)C1CC(c2ccccc2)OC1=O + hydrogen atom, [H]	4.985
C-H	NC(=O)C1CC(c2cc[c]cc2)OC1=O + hydrogen atom, [H]	4.906
C-H	NC(=O)C1CC(c2c[c]ccc2)OC1=O + hydrogen atom, [H]	4.895
C-H	NC(=O)C1CC(c2[c]cccc2)OC1=O + hydrogen atom, [H]	4.880
C-N	amino radical, [NH2] + O=[C]C1CC(c2ccccc2)OC1=O	4.517
C-C	NC(=O)C1C[CH]OC1=O + phenyl radical, [c]1ccccc1	4.419
C-H	NC(=O)C1[CH]C(c2ccccc2)OC1=O + hydrogen atom, [H]	4.356
C-H	NC(=O)[C]1CC(c2ccccc2)OC1=O + hydrogen atom, [H]	3.899
C-H	NC(=O)C1C[C](c2ccccc2)OC1=O + hydrogen atom, [H]	3.690
C-C	N[C]=O + O=C1[CH]CC(c2ccccc2)O1	3.662

**C1CC2ONCC2N1**

bond	radicals formed	bond dissociation enthalpy (eV)
C-H	[CH]1CNC2CNOC12 + hydrogen atom, [H]	4.288
C-H	C1C[C]2ONCC2N1 + hydrogen atom, [H]	4.222
C-H	[CH]1NOC2CCNC12 + hydrogen atom, [H]	4.169
C-H	C1CC2ONC[C]2N1 + hydrogen atom, [H]	4.163
N-H	C1CC2ONCC2[N]1 + hydrogen atom, [H]	4.073
C-H	[CH]1CC2ONCC2N1 + hydrogen atom, [H]	3.954
N-H	C1CC2O[N]CC2N1 + hydrogen atom, [H]	3.474

**COCC1COC(=O)C1c1ccc(OC)cc1**

bond	radicals formed	bond dissociation enthalpy (eV)
C-H	COCC1COC(=O)C1c1[c]cc(OC)cc1 + hydrogen atom, [H]	4.890
C-H	COCC1COC(=O)C1c1c[c]c(OC)cc1 + hydrogen atom, [H]	4.880
C-O	COCC1COC(=O)C1c1cc[c]cc1 + methoxy radical, C[O]	4.422
C-C	COCC1[CH]C(=O)OC1 + COc1cc[c]cc1	4.324
C-H	COC[C]1COC(=O)C1c1ccc(OC)cc1 + hydrogen atom, [H]	4.303
C-H	COCC1[CH]OC(=O)C1c1ccc(OC)cc1 + hydrogen atom, [H]	4.248
C-H	[CH2]Oc1ccc(C2C(=O)OCC2COC)cc1 + hydrogen atom, [H]	4.233
C-H	[CH2]OCC1COC(=O)C1c1ccc(OC)cc1 + hydrogen atom, [H]	4.194
C-H	CO[CH]C1COC(=O)C1c1ccc(OC)cc1 + hydrogen atom, [H]	4.108
C-C	[CH2]OC + COc1ccc(C2[CH]COC2=O)cc1	3.793
C-O	methoxy radical, C[O] + [CH2]C1COC(=O)C1c1ccc(OC)cc1	3.756
C-O	methyl radical, [CH3] + COc1ccc(C2C(=O)OCC2C[O])cc1	3.668
C-H	COCC1COC(=O)[C]1c1ccc(OC)cc1 + hydrogen atom, [H]	3.523
C-O	COCC1COC(=O)C1c1ccc([O])cc1 + methyl radical, [CH3]	2.803

**COCC=C=CC1CC1**

bond	radicals formed	bond dissociation enthalpy (eV)
C-H	COCC=C=CC1[CH]C1 + hydrogen atom, [H]	4.748
C-H	COCC=C=C[C]1CC1 + hydrogen atom, [H]	4.236
C-H	[CH2]OCC=C=CC1CC1 + hydrogen atom, [H]	4.177
C-C	[CH]=C=CCOC + [CH]1CC1	3.860
C-H	COC[C]=C=CC1CC1 + hydrogen atom, [H]	3.784
C-H	COCC=C=[C]C1CC1 + hydrogen atom, [H]	3.781
C-H	CO[CH]C=C=CC1CC1 + hydrogen atom, [H]	3.634
C-O	methyl radical, [CH3] + [O]CC=C=CC1CC1	3.621
C-C	[CH2]OC + [CH]=C=CC1CC1	3.181
C-O	methoxy radical, C[O] + [CH2]C=C=CC1CC1	3.131

**CC(=O)c1cnc(Br)nc1**

bond	radicals formed	bond dissociation enthalpy (eV)
C-H	CC(=O)c1[c]nc(Br)nc1 + hydrogen atom, [H]	4.616
C-C	acetyl radical, C[C]=O + Brc1nc[c]cn1	4.279
C-H	[CH2]C(=O)c1cnc(Br)nc1 + hydrogen atom, [H]	4.188
C-C	methyl radical, [CH3] + O=[C]c1cnc(Br)nc1	3.744
C-Br	CC(=O)c1cn[c]nc1 + bromine atom, [Br]	3.376

**COC=CC1CC1CC(=O)O**

bond	radicals formed	bond dissociation enthalpy (eV)
C-C	[CH]=COC + O=C(O)CC1[CH]C1	4.818
C-H	CO[C]=CC1CC1CC(=O)O + hydrogen atom, [H]	4.758
O-H	COC=CC1CC1CC([O])=O + hydrogen atom, [H]	4.744
C-O	COC=CC1CC1C[C]=O + hydroxyl radical, [OH]	4.735
C-H	COC=CC1[CH]C1CC(=O)O + hydrogen atom, [H]	4.707
C-H	COC=[C]C1CC1CC(=O)O + hydrogen atom, [H]	4.682
C-H	COC=CC1C[C]1CC(=O)O + hydrogen atom, [H]	4.628
C-O	methoxy radical, C[O] + [CH]=CC1CC1CC(=O)O	4.379
C-H	[CH2]OC=CC1CC1CC(=O)O + hydrogen atom, [H]	4.238
C-H	COC=C[C]1CC1CC(=O)O + hydrogen atom, [H]	4.134
C-C	COC=CC1[CH]C1 + [CH2]C(=O)O	4.133
C-C	[CH2]C1CC1C=COC + O=[C]O	3.893
C-H	COC=CC1CC1[CH]C(=O)O + hydrogen atom, [H]	3.879
C-O	methyl radical, [CH3] + [O]C=CC1CC1CC(=O)O	2.529

**CC(C)CN=CS**

bond	radicals formed	bond dissociation enthalpy (eV)
C-H	[CH2]C(C)CN=CS + hydrogen atom, [H]	4.421
C-H	C[C](C)CN=CS + hydrogen atom, [H]	4.262
C-H	CC(C)CN=[C]S + hydrogen atom, [H]	4.097
C-C	methyl radical, [CH3] + C[CH]CN=CS	3.884
S-H	CC(C)CN=C[S] + hydrogen atom, [H]	3.826
C-H	CC(C)[CH]N=CS + hydrogen atom, [H]	3.717
C-N	[CH2]C(C)C + [N]=CS	3.349
C-S	[CH]=NCC(C)C + sulfanyl radical, [SH]	3.347
C-C	isopropyl radical, C[CH]C + [CH2]N=CS	3.304